Computed bond dissociation enthalpy by substituent (gas phase, 298.15 K, from a machine-learned potential, ±0.4 kcal/mol):

substituent	molecule	product	bond dissociation enthalpy (kcal/mol)
phenyl	COCC=C=Cc1ccccc1	COC[C]=C=Cc1ccccc1 + [H]	83.6
hydroxy	COCC=C=CO	COC[C]=C=CO + [H]	86.0
cyclopropyl	COCC=C=CC1CC1	COC[C]=C=CC1CC1 + [H]	87.3
phenoxy	COCC=C=COc1ccccc1	COC[C]=C=COc1ccccc1 + [H]	87.6
oxiranyl	COCC=C=CC1CO1	COC[C]=C=CC1CO1 + [H]	88.8
methyl	CC=C=CCOC	CC=C=[C]COC + [H]	89.5
H	C=C=CCOC	C=C=[C]COC + [H]	90.0
trifluoromethyl	COCC=C=CC(F)(F)F	COC[C]=C=CC(F)(F)F + [H]	90.5